Distorted molecules, calculated positions (Å), relaxed positions (Å), forces (kcal/mol/Å, ±0.2) and work on the way back, half of force times distance (kcal/mol). Atoms in the order of the SMILES, hydrogens last

# CC(=O)O/C=C/N(C)C[N+](=O)[O-]

C1: at (0.104, -1.202, 4.134); relaxed (0.192, -1.274, 4.115); force (186.4, -110.8, -56.3); work (12.7)
C2: at (0.309, -1.640, 2.544); relaxed (0.242, -1.568, 2.648); force (-4.6, -28.8, -2.5); work (-1.0)
O3: at (0.787, -2.794, 2.006); relaxed (0.585, -2.603, 2.146); force (-70.4, 175.1, 67.4); work (28.6)
O4: at (-0.279, -0.405, 1.915); relaxed (-0.159, -0.483, 1.938); force (70.5, -122.1, -31.5); work (8.6)
C5: at (-0.047, -0.615, 0.384); relaxed (-0.132, -0.603, 0.557); force (-16.1, 91.9, 166.1); work (15.6)
C6: at (-0.398, 0.515, -0.123); relaxed (-0.554, 0.440, -0.158); force (0.0, -37.5, -34.7); work (2.0)
N7: at (-0.689, 0.446, -1.405); relaxed (-0.658, 0.462, -1.548); force (22.6, 90.3, -203.7); work (15.6)
C8: at (-0.159, -0.633, -2.283); relaxed (-0.190, -0.700, -2.274); force (0.9, -117.6, 369.9); work (5.6)
C9: at (-0.527, 1.794, -2.228); relaxed (-0.567, 1.708, -2.175); force (-44.3, -43.0, 9.6); work (3.0)
N10: at (0.989, 2.394, -2.377); relaxed (0.866, 2.275, -2.283); force (-114.8, -149.2, 79.5); work (19.7)
O11: at (1.768, 1.664, -1.832); relaxed (1.783, 1.607, -1.843); force (51.2, -5.6, 1.7); work (0.5)
O12: at (1.052, 3.440, -2.807); relaxed (0.960, 3.367, -2.817); force (33.2, 140.5, -65.6); work (-6.3)
H13: at (0.892, -0.460, 4.410); relaxed (0.858, -0.444, 4.342); force (-26.6, -4.5, -11.5); work (0.8)
H14: at (-0.820, -1.063, 4.406); relaxed (-0.817, -0.976, 4.396); force (-114.2, 29.5, 23.3); work (1.0)
H15: at (0.492, -2.173, 4.638); relaxed (0.491, -2.156, 4.669); force (-18.6, 35.0, -9.1); work (0.2)
H16: at (0.021, -1.585, 0.318); relaxed (0.231, -1.542, 0.176); force (20.7, -108.5, -41.7); work (2.8)
H17: at (-0.867, 1.260, 0.400); relaxed (-0.880, 1.341, 0.346); force (-6.7, 43.1, 33.9); work (0.9)
H18: at (-0.189, -0.524, -3.149); relaxed (-0.382, -0.556, -3.334); force (-39.0, 60.9, -313.1); work (31.8)
H19: at (-0.943, -1.595, -1.944); relaxed (-0.741, -1.578, -1.937); force (64.8, 50.5, -27.6); work (6.9)
H20: at (0.984, -0.864, -2.155); relaxed (0.879, -0.871, -2.125); force (-47.0, 2.2, 17.4); work (2.7)
H21: at (-1.001, 1.663, -3.276); relaxed (-0.905, 1.675, -3.206); force (27.1, 2.7, 38.7); work (2.7)
H22: at (-1.196, 2.480, -1.666); relaxed (-1.105, 2.481, -1.633); force (25.0, 6.0, -10.2); work (1.0)

Sum of the work: 155.2 kcal/mol. Energy above the relaxed shape: 166.1 kcal/mol

# C#CC/C=C/C(=O)COC

C1: at (0.995, 3.187, -1.025); relaxed (1.048, 3.238, -0.987); force (58.4, -67.4, 24.9); work (0.3)
C2: at (1.837, 2.383, -0.637); relaxed (1.726, 2.340, -0.560); force (-9.7, -64.0, 8.7); work (2.2)
C3: at (2.622, 1.054, -0.130); relaxed (2.534, 1.238, -0.043); force (-179.4, 96.9, 152.1); work (23.4)
C4: at (1.751, -0.280, 0.108); relaxed (1.816, -0.075, 0.048); force (15.4, 174.3, -63.8); work (20.3)
C5: at (0.467, -0.282, -0.208); relaxed (0.544, -0.290, -0.296); force (20.2, -35.9, -3.3); work (1.1)
C6: at (-0.069, -1.582, -0.208); relaxed (-0.044, -1.645, -0.159); force (-8.3, -160.3, 29.7); work (5.7)
O7: at (0.487, -2.692, 0.173); relaxed (0.600, -2.618, 0.177); force (-22.4, 91.8, -27.0); work (2.1)
C8: at (-1.539, -1.746, -0.564); relaxed (-1.519, -1.795, -0.506); force (13.4, -68.7, -42.7); work (0.6)
O9: at (-2.200, -0.647, -0.328); relaxed (-2.285, -0.638, -0.283); force (-97.2, 130.3, 58.0); work (6.0)
C10: at (-2.592, -0.277, 1.117); relaxed (-2.465, -0.389, 1.097); force (152.1, -231.1, -30.9); work (22.9)
H11: at (0.669, 4.122, -1.153); relaxed (0.458, 4.036, -1.365); force (-34.8, 64.6, -15.9); work (2.6)
H12: at (2.794, 1.539, 1.093); relaxed (2.913, 1.502, 0.947); force (7.9, -41.5, -81.4); work (7.2)
H13: at (3.383, 1.114, -0.717); relaxed (3.419, 1.112, -0.671); force (122.1, -19.6, -68.4); work (0.6)
H14: at (2.469, -0.889, 0.424); relaxed (2.393, -0.911, 0.427); force (34.5, -87.2, 34.8); work (-0.3)
H15: at (-0.221, 0.350, -0.723); relaxed (-0.085, 0.506, -0.670); force (11.6, 34.8, 3.0); work (3.6)
H16: at (-1.855, -2.555, 0.110); relaxed (-1.908, -2.655, 0.048); force (-2.7, -8.2, -13.6); work (0.9)
H17: at (-1.843, -1.962, -1.714); relaxed (-1.584, -2.015, -1.573); force (32.6, -3.9, 56.8); work (8.3)
H18: at (-2.998, -1.260, 1.609); relaxed (-2.963, -1.232, 1.583); force (9.0, 32.5, -25.0); work (0.9)
H19: at (-1.634, -0.223, 1.633); relaxed (-1.511, -0.207, 1.601); force (-6.9, 28.5, 4.9); work (-0.3)
H20: at (-3.291, 0.345, 1.188); relaxed (-3.086, 0.497, 1.184); force (-116.0, 134.2, -1.0); work (-1.7)

Sum of the work: 106.5 kcal/mol. Energy above the relaxed shape: 114.4 kcal/mol

# Nc1ccc(/C=C\Cc2ccc(F)cc2)cc1

N1: at (2.509, 2.401, 3.647); relaxed (2.509, 2.401, 3.647); force (-0.1, 7.0, 2.2); work (0.0)
C2: at (1.711, 2.247, 2.513); relaxed (1.711, 2.247, 2.513); force (9.5, -57.8, 3.8); work (0.0)
C3: at (1.533, 0.878, 2.026); relaxed (1.482, 0.983, 1.969); force (-102.0, 205.8, -118.6); work (16.8)
C4: at (0.735, 0.834, 0.808); relaxed (0.735, 0.834, 0.808); force (31.1, -24.6, 42.6); work (0.0)
C5: at (0.189, 1.941, 0.149); relaxed (0.189, 1.941, 0.149); force (5.6, -0.3, 8.7); work (0.0)
C6: at (-0.606, 1.847, -1.083); relaxed (-0.606, 1.847, -1.083); force (-0.3, -1.9, -0.4); work (0.0)
C7: at (-1.461, 0.881, -1.450); relaxed (-1.461, 0.881, -1.450); force (0.1, 0.7, -0.3); work (0.0)
C8: at (-1.853, -0.325, -0.655); relaxed (-1.853, -0.325, -0.655); force (-0.3, -0.2, 0.4); work (0.0)
C9: at (-1.235, -1.623, -1.133); relaxed (-1.235, -1.623, -1.133); force (0.0, 0.4, 0.1); work (0.0)
C10: at (-1.878, -2.834, -0.874); relaxed (-1.878, -2.834, -0.874); force (-0.2, -0.6, 0.2); work (0.0)
C11: at (-1.321, -4.046, -1.260); relaxed (-1.321, -4.046, -1.260); force (-0.5, -0.4, 0.2); work (0.0)
C12: at (-0.104, -4.031, -1.918); relaxed (-0.104, -4.031, -1.918); force (0.0, -0.2, 0.1); work (0.0)
F13: at (0.442, -5.200, -2.298); relaxed (0.442, -5.200, -2.298); force (0.0, 0.1, -0.1); work (0.0)
C14: at (0.563, -2.856, -2.199); relaxed (0.563, -2.856, -2.199); force (0.2, -0.5, -0.4); work (0.0)
C15: at (-0.014, -1.652, -1.804); relaxed (-0.014, -1.652, -1.804); force (0.4, 1.1, -0.2); work (0.0)
C16: at (0.454, 3.205, 0.689); relaxed (0.454, 3.205, 0.689); force (0.1, 0.1, -0.3); work (0.0)
C17: at (1.192, 3.362, 1.850); relaxed (1.192, 3.362, 1.850); force (-0.7, -9.2, -1.8); work (0.0)
H18: at (2.332, 3.242, 4.169); relaxed (2.332, 3.242, 4.169); force (0.9, 1.0, 1.4); work (0.0)
H19: at (2.533, 1.595, 4.248); relaxed (2.533, 1.595, 4.248); force (0.0, 0.7, 0.0); work (0.0)
H20: at (1.902, 0.109, 2.451); relaxed (1.902, 0.109, 2.451); force (58.0, -120.5, 66.1); work (0.0)
H21: at (0.606, -0.159, 0.401); relaxed (0.606, -0.159, 0.401); force (-3.0, 0.2, -4.8); work (0.0)
H22: at (-0.496, 2.689, -1.760); relaxed (-0.496, 2.689, -1.760); force (0.2, 0.0, 0.3); work (0.0)
H23: at (-1.943, 0.986, -2.416); relaxed (-1.943, 0.986, -2.416); force (0.2, 0.0, 0.5); work (0.0)
H24: at (-1.601, -0.172, 0.397); relaxed (-1.601, -0.172, 0.397); force (0.0, 0.0, -0.3); work (0.0)
H25: at (-2.938, -0.433, -0.701); relaxed (-2.938, -0.433, -0.701); force (-0.1, 0.0, -0.2); work (0.0)
H26: at (-2.831, -2.831, -0.361); relaxed (-2.831, -2.831, -0.361); force (0.0, 0.1, 0.0); work (0.0)
H27: at (-1.815, -4.987, -1.065); relaxed (-1.815, -4.987, -1.065); force (0.3, 0.4, -0.1); work (0.0)
H28: at (1.508, -2.887, -2.720); relaxed (1.508, -2.887, -2.720); force (0.0, 0.1, 0.0); work (0.0)
H29: at (0.494, -0.723, -2.028); relaxed (0.494, -0.723, -2.028); force (-0.3, -0.5, 0.2); work (0.0)
H30: at (0.063, 4.082, 0.189); relaxed (0.063, 4.082, 0.189); force (-0.1, 0.3, -0.1); work (0.0)
H31: at (1.377, 4.352, 2.246); relaxed (1.377, 4.352, 2.246); force (0.6, -1.3, 0.7); work (0.0)

Sum of the work: 16.8 kcal/mol. Energy above the relaxed shape: 15.7 kcal/mol